Enthalpies of homolysis, calculated (isolated molecules, 298.15 K, machine-learned potential, ±0.02 eV):

CSCN(C)C(=O)CC#N

| bond | radicals formed | enthalpy of homolysis (eV) |
| --- | --- | --- |
| C-C | [CH2]C(=O)N(C)CSC + [C]#N | 4.995 |
| C-H | [CH2]SCN(C)C(=O)CC#N + [H] | 4.114 |
| C-H | [CH2]N(CSC)C(=O)CC#N + [H] | 4.087 |
| C-N | C[N]CSC + N#CC[C]=O | 4.083 |
| C-H | CS[CH]N(C)C(=O)CC#N + [H] | 4.001 |
| C-H | CSCN(C)C(=O)[CH]C#N + [H] | 3.995 |
| C-N | CSC[N]C(=O)CC#N + [CH3] | 3.892 |
| C-N | [CH2]SC + C[N]C(=O)CC#N | 3.657 |
| C-C | CSCN(C)[C]=O + [CH2]C#N | 3.319 |
| C-S | [CH3] + CN(C[S])C(=O)CC#N | 3.271 |
| C-S | C[S] + [CH2]N(C)C(=O)CC#N | 2.923 |

C=CCC1=CC(Cl)C1

| bond | radicals formed | enthalpy of homolysis (eV) |
| --- | --- | --- |
| C-H | C=CCC1=[C]C(Cl)C1 + [H] | 4.926 |
| C-H | [CH]=CCC1=CC(Cl)C1 + [H] | 4.826 |
| C-H | C=[C]CC1=CC(Cl)C1 + [H] | 4.695 |
| C-H | C=CCC1=CC(Cl)[CH]1 + [H] | 3.983 |
| C-H | C=CCC1=C[C](Cl)C1 + [H] | 3.957 |
| C-C | [CH2]C=C + ClC1C=[C]C1 | 3.913 |
| C-C | [CH]=C + [CH2]C1=CC(Cl)C1 | 3.723 |
| C-H | C=C[CH]C1=CC(Cl)C1 + [H] | 3.360 |
| C-Cl | C=CCC1=C[CH]C1 + [Cl] | 3.360 |

O=C(O)c1cscc1-c1ccccc1

| bond | radicals formed | enthalpy of homolysis (eV) |
| --- | --- | --- |
| C-C | O=C(O)c1[c]csc1 + [c]1ccccc1 | 5.167 |
| C-H | O=C(O)c1[c]scc1-c1ccccc1 + [H] | 5.140 |
| C-H | O=C(O)c1cs[c]c1-c1ccccc1 + [H] | 5.136 |
| C-H | O=C(O)c1cscc1-c1[c]cccc1 + [H] | 4.903 |
| C-H | O=C(O)c1cscc1-c1cc[c]cc1 + [H] | 4.894 |
| C-H | O=C(O)c1cscc1-c1c[c]ccc1 + [H] | 4.885 |
| O-H | [O]C(=O)c1cscc1-c1ccccc1 + [H] | 4.710 |
| C-O | O=[C]c1cscc1-c1ccccc1 + [OH] | 4.670 |
| C-C | O=[C]O + [c]1cscc1-c1ccccc1 | 4.614 |

C=Cc1cccc2ccc(C(C)C)cc12

| bond | radicals formed | enthalpy of homolysis (eV) |
| --- | --- | --- |
| C-C | [CH]=C + CC(C)c1ccc2ccc[c]c2c1 | 4.978 |
| C-H | C=Cc1cc[c]c2ccc(C(C)C)cc12 + [H] | 4.907 |
| C-H | C=Cc1cccc2[c]cc(C(C)C)cc12 + [H] | 4.889 |
| C-H | C=Cc1c[c]cc2ccc(C(C)C)cc12 + [H] | 4.887 |
| C-H | C=Cc1[c]ccc2ccc(C(C)C)cc12 + [H] | 4.883 |
| C-H | C=Cc1cccc2c[c]c(C(C)C)cc12 + [H] | 4.859 |
| C-H | [CH]=Cc1cccc2ccc(C(C)C)cc12 + [H] | 4.851 |
| C-H | C=Cc1cccc2ccc(C(C)C)[c]c12 + [H] | 4.838 |
| C-H | [CH2]C(C)c1ccc2cccc(C=C)c2c1 + [H] | 4.403 |
| C-C | C=Cc1cccc2cc[c]cc12 + C[CH]C | 4.385 |
| C-H | C=[C]c1cccc2ccc(C(C)C)cc12 + [H] | 4.298 |
| C-H | C=Cc1cccc2ccc([C](C)C)cc12 + [H] | 3.728 |
| C-C | C=Cc1cccc2ccc([CH]C)cc12 + [CH3] | 3.271 |

C#CC1CCC=CC1C(C)(C)C

| bond | radicals formed | enthalpy of homolysis (eV) |
| --- | --- | --- |
| C-H | [C]#CC1CCC=CC1C(C)(C)C + [H] | 5.731 |
| C-C | [C]#C + CC(C)(C)C1[CH]CCC=C1 | 5.286 |
| C-H | C#CC1CC[C]=CC1C(C)(C)C + [H] | 4.730 |
| C-H | C#CC1CCC=[C]C1C(C)(C)C + [H] | 4.677 |
| C-H | C#CC1CCC=CC1C([CH2])(C)C + [H] | 4.402 |
| C-H | C#CC1[CH]CC=CC1C(C)(C)C + [H] | 4.281 |
| C-H | C#C[C]1CCC=CC1C(C)(C)C + [H] | 3.677 |
| C-H | C#CC1C[CH]C=CC1C(C)(C)C + [H] | 3.658 |
| C-C | C#CC1CCC=CC1[C](C)C + [CH3] | 3.618 |
| C-H | C#CC1CCC=C[C]1C(C)(C)C + [H] | 3.564 |
| C-C | C#CC1[CH]C=CCC1 + C[C](C)C | 2.944 |

O=[N+]([O-])NC1CCCC(C2CC2)C1

| bond | radicals formed | enthalpy of homolysis (eV) |
| --- | --- | --- |
| C-H | O=[N+]([O-])NC1CCCC(C2[CH]C2)C1 + [H] | 4.727 |
| C-H | O=[N+]([O-])NC1CCCC([C]2CC2)C1 + [H] | 4.625 |
| C-H | O=[N+]([O-])NC1[CH]C(C2CC2)CCC1 + [H] | 4.354 |
| C-H | O=[N+]([O-])NC1[CH]CCC(C2CC2)C1 + [H] | 4.331 |
| N-H | O=[N+]([O-])[N]C1CCCC(C2CC2)C1 + [H] | 4.326 |
| C-H | O=[N+]([O-])NC1CC[CH]C(C2CC2)C1 + [H] | 4.322 |
| C-H | O=[N+]([O-])NC1C[CH]CC(C2CC2)C1 + [H] | 4.300 |
| C-C | O=[N+]([O-])NC1C[CH]CCC1 + [CH]1CC1 | 4.273 |
| C-H | O=[N+]([O-])N[C]1CCCC(C2CC2)C1 + [H] | 4.164 |
| C-H | O=[N+]([O-])NC1CCC[C](C2CC2)C1 + [H] | 4.159 |
| C-N | [NH][N+](=O)[O-] + [CH]1CCCC(C2CC2)C1 | 4.007 |
| N-N | O=[N+][O-] + [NH]C1CCCC(C2CC2)C1 | 2.239 |